Bonds broken and formed, computed (isolated molecules, 298.15 K, bond dissociation enthalpies in kJ/mol, from a machine-learned potential, ±2 kJ/mol)

CN(C)CC(N)=S + CCl → CN(C)C + NC(=S)CCl: ΔH 12.7 kJ/mol
  broken: N-C in CN(C)CC(N)=S 305.4, C-Cl in CCl 349.7
  formed: N-C in CN(C)C 329.9, C-Cl in NC(=S)CCl 312.5

N#CCC(N)=S + S → N#CCS + NC=S: ΔH 46.4 kJ/mol
  broken: C-C in N#CCC(N)=S 321.8, S-H in S 380.5
  formed: C-S in N#CCS 269.4, C-H in NC=S 386.5

NC(=S)CC1CCC1 + F → FCC1CCC1 + NC=S: ΔH 66.7 kJ/mol
  broken: C-C in NC(=S)CC1CCC1 352.5, F-H in F 570.3
  formed: C-F in FCC1CCC1 469.6, C-H in NC=S 386.5